# Bond lengths and angles, computed (gas phase, atoms numbered as in the SMILES, hydrogens last)

## c1ccc([C@H]2OCOO2)cc1

bond: length (Å)
C1:C2: 1.390
C2:C3: 1.390
C3:C4: 1.391
C4-C5: 1.496
C5-O6: 1.415
O6-C7: 1.412
C7-O8: 1.405
O8-O9: 1.456
C4:C10: 1.392
C10:C11: 1.389
C11:C1: 1.392
O9-C5: 1.420

angle: value (degrees)
C2-C1-C11: 120.0
C1-C2-C3: 119.9
C2-C3-C4: 120.1
C3-C4-C5: 119.1
C3-C4-C10: 120.1
C5-C4-C10: 120.8
C4-C5-O6: 113.3
C4-C5-O9: 108.3
O6-C5-O9: 104.5
C5-O6-C7: 105.1
O6-C7-O8: 105.5
C7-O8-O9: 98.7
O8-O9-C5: 99.5
C4-C10-C11: 119.8

## COC(=O)[C@H]1C[C@H]1CCO

bond: length (Å)
C1-O2: 1.430
O2-C3: 1.339
C3=O4: 1.212
C3-C5: 1.475
C5-C6: 1.510
C6-C7: 1.490
C7-C8: 1.506
C8-C9: 1.520
C9-O10: 1.419
C7-C5: 1.521

angle: value (degrees)
C1-O2-C3: 114.7
O2-C3-O4: 123.1
O2-C3-C5: 110.9
O4-C3-C5: 126.1
C3-C5-C6: 118.9
C3-C5-C7: 120.1
C6-C5-C7: 58.9
C5-C6-C7: 60.9
C6-C7-C8: 121.0
C6-C7-C5: 60.2
C8-C7-C5: 123.3
C7-C8-C9: 114.1
C8-C9-O10: 113.1

## COC(=O)[C@H]1C[C@@H]1CCO

bond: length (Å)
C1-O2: 1.432
O2-C3: 1.343
C3=O4: 1.207
C3-C5: 1.477
C5-C6: 1.512
C6-C7: 1.495
C7-C8: 1.506
C8-C9: 1.520
C9-O10: 1.418
C7-C5: 1.510

angle: value (degrees)
C1-O2-C3: 114.4
O2-C3-O4: 123.5
O2-C3-C5: 111.5
O4-C3-C5: 125.0
C3-C5-C6: 116.6
C3-C5-C7: 116.7
C6-C5-C7: 59.3
C5-C6-C7: 60.3
C6-C7-C8: 120.7
C6-C7-C5: 60.4
C8-C7-C5: 119.3
C7-C8-C9: 112.1
C8-C9-O10: 112.7

## Cc1c[nH]nc1C(=O)N(C=O)c1nncs1

bond: length (Å)
C1-C2: 1.491
C2:C3: 1.375
C3:N4: 1.357
N4:N5: 1.329
N5:C6: 1.335
C6-C7: 1.467
C7=O8: 1.207
C7-N9: 1.427
N9-C10: 1.393
C10=O11: 1.205
N9-C12: 1.396
C12:N13: 1.300
N13:N14: 1.366
N14:C15: 1.300
C15:S16: 1.717
C6:C2: 1.414
S16:C12: 1.720

angle: value (degrees)
C1-C2-C3: 128.3
C1-C2-C6: 128.5
C3-C2-C6: 103.2
C2-C3-N4: 107.0
C3-N4-N5: 113.3
N4-N5-C6: 103.9
N5-C6-C7: 120.8
N5-C6-C2: 112.6
C7-C6-C2: 126.5
C6-C7-O8: 123.1
C6-C7-N9: 116.8
O8-C7-N9: 120.0
C7-N9-C10: 117.9
C7-N9-C12: 121.1